Conformers (computed, isolated molecules, atoms numbered as in the SMILES, hydrogens last, ±0.004 eV)

**FC(F)[C@@H]1CCC[C@]2(CCCc3nccc4cnnnc34)CC[C@H]12**

conformer  shape                                                                                                                                                                         relative energy (eV)
1          F1-C2-C4-C5 -176°; C7-C8-C9-C10 -68°; C8-C9-C10-C11 -173°; C9-C10-C11-C12 -57°; C10-C11-C12-N13 106°; C2 on C4 equatorial; C9 on C8 axial; C22 on C8 axial; C23 on C24 axial  0.000
2          F1-C2-C4-C5 -60°; C7-C8-C9-C10 -52°; C8-C9-C10-C11 -52°; C9-C10-C11-C12 -62°; C10-C11-C12-N13 -29°; C2 on C4 equatorial; C9 on C8 axial; C22 on C8 axial; C23 on C24 axial    0.050
3          F1-C2-C4-C5 -60°; C7-C8-C9-C10 -57°; C8-C9-C10-C11 -73°; C9-C10-C11-C12 81°; C10-C11-C12-N13 40°; C2 on C4 equatorial; C9 on C8 axial; C22 on C8 axial; C23 on C24 axial      0.078
4          F1-C2-C4-C5 -60°; C7-C8-C9-C10 177°; C8-C9-C10-C11 -180°; C9-C10-C11-C12 -66°; C10-C11-C12-N13 -29°; C2 on C4 equatorial; C9 on C8 axial; C22 on C8 axial; C23 on C24 axial   0.093

**C/N=C(\C[S@@](C)=O)C(N)=O**

conformer  shape                                                                   relative energy (eV)
1          N2-C3-C4-S5 -80°; C3-C4-S5-C6 -55°; N2-C3-C8-N9 4°; C3-C8-N9-H19 -4°    0.000
2          N2-C3-C4-S5 -85°; C3-C4-S5-C6 -57°; N2-C3-C8-N9 6°; C3-C8-N9-H19 -176°  0.013
3          N2-C3-C4-S5 87°; C3-C4-S5-C6 173°; N2-C3-C8-N9 -2°; C3-C8-N9-H19 -179°  0.068
4          N2-C3-C4-S5 93°; C3-C4-S5-C6 174°; N2-C3-C8-N9 -3°; C3-C8-N9-H19 1°     0.069
5          N2-C3-C4-S5 79°; C3-C4-S5-C6 69°; N2-C3-C8-N9 -1°; C3-C8-N9-H19 177°    0.092